# Bond lengths and angles, calculated (gas phase, atoms numbered as in the SMILES, hydrogens last)

## CN(C)c1ccc(NC(=O)O)[nH]1

bond: length (Å)
C1-N2: 1.450
N2-C3: 1.459
N2-C4: 1.400
C4:C5: 1.373
C5:C6: 1.432
C6:C7: 1.367
C7-N8: 1.399
N8-C9: 1.348
C9=O10: 1.214
C9-O11: 1.352
C7:N12: 1.366
N12:C4: 1.375
C1-H13: 1.087
C1-H14: 1.088
C1-H15: 1.099
C3-H16: 1.098
C3-H17: 1.087
C3-H18: 1.088
C5-H19: 1.075
C6-H20: 1.076
N8-H21: 1.004
O11-H22: 0.963
N12-H23: 1.006

angle: value (degrees)
C1-N2-C3: 111.1
C1-N2-C4: 112.3
C3-N2-C4: 113.4
N2-C4-C5: 132.3
N2-C4-N12: 119.6
C5-C4-N12: 108.0
C4-C5-C6: 107.4
C5-C6-C7: 106.4
C6-C7-N8: 129.3
C6-C7-N12: 109.3
N8-C7-N12: 121.4
C7-N8-C9: 125.0
N8-C9-O10: 126.3
N8-C9-O11: 110.5

## CC(C)[C@H]1C=CCC[C@H]1C1CCC1

bond: length (Å)
C1-C2: 1.527
C2-C3: 1.525
C2-C4: 1.548
C4-C5: 1.505
C5=C6: 1.335
C6-C7: 1.500
C7-C8: 1.523
C8-C9: 1.528
C9-C10: 1.514
C10-C11: 1.548
C11-C12: 1.543
C12-C13: 1.544
C9-C4: 1.542
C13-C10: 1.548
C1-H14: 1.090
C1-H15: 1.091
C1-H16: 1.090
C2-H17: 1.093
C3-H18: 1.091
C3-H19: 1.091
C3-H20: 1.088
C4-H21: 1.097
C5-H22: 1.083
C6-H23: 1.084
C7-H24: 1.095
C7-H25: 1.092
C8-H26: 1.090
C8-H27: 1.092
C9-H28: 1.099
C10-H29: 1.093
C11-H30: 1.092
C11-H31: 1.088
C12-H32: 1.089
C12-H33: 1.087
C13-H34: 1.092
C13-H35: 1.088

angle: value (degrees)
C1-C2-C3: 109.6
C1-C2-C4: 110.4
C3-C2-C4: 114.8
C2-C4-C5: 112.3
C2-C4-C9: 116.4
C5-C4-C9: 110.4
C4-C5-C6: 124.6
C5-C6-C7: 123.8
C6-C7-C8: 111.6
C7-C8-C9: 110.9
C8-C9-C10: 112.0
C8-C9-C4: 112.6
C10-C9-C4: 113.5
C9-C10-C11: 118.9

## CC(=O)[C@H]1CCC[C@@H](C(N)=O)N1

bond: length (Å)
C1-C2: 1.505
C2=O3: 1.211
C2-C4: 1.521
C4-C5: 1.524
C5-C6: 1.526
C6-C7: 1.523
C7-C8: 1.529
C8-C9: 1.521
C9-N10: 1.353
C9=O11: 1.217
C8-N12: 1.457
N12-C4: 1.449
C1-H13: 1.090
C1-H14: 1.085
C1-H15: 1.090
C4-H16: 1.108
C5-H17: 1.093
C5-H18: 1.090
C6-H19: 1.090
C6-H20: 1.094
C7-H21: 1.089
C7-H22: 1.093
C8-H23: 1.098
N10-H24: 1.003
N10-H25: 1.004
N12-H26: 1.013

angle: value (degrees)
C1-C2-O3: 121.9
C1-C2-C4: 117.5
O3-C2-C4: 120.6
C2-C4-C5: 114.6
C2-C4-N12: 109.2
C5-C4-N12: 109.6
C4-C5-C6: 109.3
C5-C6-C7: 110.9
C6-C7-C8: 110.9
C7-C8-C9: 108.4
C7-C8-N12: 109.1
C9-C8-N12: 111.7
C8-C9-N10: 115.0
C8-C9-O11: 121.2

## C=C[C@H](S/C=C/C=O)C(C)=O

bond: length (Å)
C1=C2: 1.331
C2-C3: 1.491
C3-S4: 1.833
S4-C5: 1.736
C5=C6: 1.343
C6-C7: 1.462
C7=O8: 1.212
C3-C9: 1.525
C9-C10: 1.502
C9=O11: 1.211
C1-H12: 1.080
C1-H13: 1.082
C2-H14: 1.082
C3-H15: 1.091
C5-H16: 1.085
C6-H17: 1.082
C7-H18: 1.105
C10-H19: 1.089
C10-H20: 1.091
C10-H21: 1.085

angle: value (degrees)
C1-C2-C3: 122.8
C2-C3-S4: 112.8
C2-C3-C9: 113.6
S4-C3-C9: 107.0
C3-S4-C5: 101.4
S4-C5-C6: 123.1
C5-C6-C7: 119.3
C6-C7-O8: 124.1
C3-C9-C10: 116.5
C3-C9-O11: 120.4
C10-C9-O11: 123.0

## C=C[C@H](S/C=C\C=O)C(C)=O

bond: length (Å)
C1=C2: 1.333
C2-C3: 1.496
C3-S4: 1.844
S4-C5: 1.729
C5=C6: 1.349
C6-C7: 1.454
C7=O8: 1.220
C3-C9: 1.519
C9-C10: 1.504
C9=O11: 1.212
C1-H12: 1.078
C1-H13: 1.081
C2-H14: 1.084
C3-H15: 1.092
C5-H16: 1.083
C6-H17: 1.081
C7-H18: 1.101
C10-H19: 1.091
C10-H20: 1.090
C10-H21: 1.085

angle: value (degrees)
C1-C2-C3: 127.4
C2-C3-S4: 111.5
C2-C3-C9: 118.2
S4-C3-C9: 107.0
C3-S4-C5: 98.5
S4-C5-C6: 124.5
C5-C6-C7: 121.5
C6-C7-O8: 122.7
C3-C9-C10: 115.6
C3-C9-O11: 122.0
C10-C9-O11: 122.4

## O=CCBB(O)O

bond: length (Å)
O1=C2: 1.214
C2-C3: 1.504
C3-B4: 1.590
B4-B5: 1.707
B5-O6: 1.364
B5-O7: 1.363
C2-H8: 1.100
C3-H9: 1.088
C3-H10: 1.090
B4-H11: 1.193
O6-H12: 0.962
O7-H13: 0.967

angle: value (degrees)
O1-C2-C3: 123.6
C2-C3-B4: 103.0
C3-B4-B5: 118.7
B4-B5-O6: 119.8
B4-B5-O7: 122.0
O6-B5-O7: 118.2